Conformers, computed (isolated molecules, atoms numbered as in the SMILES, hydrogens last, ±0.4 kJ/mol):

**CC/N=C/C=C/c1ccc(C)cc1**

| conformer | shape | ΔE (kJ/mol) |
| --- | --- | --- |
| 1 | C1-C2-N3-C4 -120°; N3-C4-C5-C6 180°; C5-C6-C7-C8 179° | 0.00 |
| 2 | C1-C2-N3-C4 -121°; N3-C4-C5-C6 0°; C5-C6-C7-C8 177° | 11.28 |
| 3 | C1-C2-N3-C4 -119°; N3-C4-C5-C6 4°; C5-C6-C7-C8 7° | 11.29 |

**CC/N=C/C=C\c1ccc(C)cc1**

| conformer | shape | ΔE (kJ/mol) |
| --- | --- | --- |
| 1 | C1-C2-N3-C4 -118°; N3-C4-C5-C6 -174°; C5-C6-C7-C8 41° | 0.00 |
| 2 | C1-C2-N3-C4 119°; N3-C4-C5-C6 173°; C5-C6-C7-C8 -41° | 0.03 |
| 3 | C1-C2-N3-C4 119°; N3-C4-C5-C6 175°; C5-C6-C7-C8 141° | 0.07 |
| 4 | C1-C2-N3-C4 120°; N3-C4-C5-C6 175°; C5-C6-C7-C8 -41° | 0.08 |
| 5 | C1-C2-N3-C4 121°; N3-C4-C5-C6 176°; C5-C6-C7-C8 141° | 0.12 |

**CC/N=C\C=C/c1ccc(C)cc1**

| conformer | shape | ΔE (kJ/mol) |
| --- | --- | --- |
| 1 | C1-C2-N3-C4 96°; N3-C4-C5-C6 166°; C5-C6-C7-C8 146° | 0.00 |
| 2 | C1-C2-N3-C4 94°; N3-C4-C5-C6 169°; C5-C6-C7-C8 -37° | 0.06 |
| 3 | C1-C2-N3-C4 169°; N3-C4-C5-C6 -167°; C5-C6-C7-C8 37° | 0.19 |
| 4 | C1-C2-N3-C4 -85°; N3-C4-C5-C6 166°; C5-C6-C7-C8 -37° | 1.07 |

**CC/N=C\C=C\c1ccc(C)cc1**

| conformer | shape | ΔE (kJ/mol) |
| --- | --- | --- |
| 1 | C1-C2-N3-C4 -91°; N3-C4-C5-C6 179°; C5-C6-C7-C8 -179° | 0.00 |
| 2 | C1-C2-N3-C4 89°; N3-C4-C5-C6 -179°; C5-C6-C7-C8 179° | 0.02 |
| 3 | C1-C2-N3-C4 -89°; N3-C4-C5-C6 179°; C5-C6-C7-C8 1° | 0.18 |
| 4 | C1-C2-N3-C4 175°; N3-C4-C5-C6 -180°; C5-C6-C7-C8 6° | 0.28 |

**C[C@@H](O)C(=O)OCC#N**

| conformer | shape | ΔE (kJ/mol) |
| --- | --- | --- |
| 1 | C1-C2-O3-H14 103°; C1-C2-C4-O5 -107°; C2-C4-O6-C7 -175°; C4-O6-C7-C8 79°; hydrogen bond O3-H···O5 2.13 Å | 0.00 |
| 2 | C1-C2-O3-H14 134°; C1-C2-C4-O5 -126°; C2-C4-O6-C7 177°; C4-O6-C7-C8 -79°; hydrogen bond O3-H···O5 2.10 Å | 0.62 |
| 3 | C1-C2-O3-H14 118°; C1-C2-C4-O5 -116°; C2-C4-O6-C7 -180°; C4-O6-C7-C8 -177°; hydrogen bond O3-H···O5 2.09 Å | 0.84 |
| 4 | C1-C2-O3-H14 171°; C1-C2-C4-O5 35°; C2-C4-O6-C7 -176°; C4-O6-C7-C8 81° | 8.37 |
| 5 | C1-C2-O3-H14 172°; C1-C2-C4-O5 28°; C2-C4-O6-C7 -178°; C4-O6-C7-C8 180° | 8.59 |

**O=C(O)c1cc[nH]c1C[C@@H](S)[C@@H]1CCC[C@H]1NCc1ncn[nH]1**

| conformer | shape | ΔE (kJ/mol) |
| --- | --- | --- |
| 1 | O1-C2-O3-H24 10°; O1-C2-C4-C5 179°; N7-C8-C9-C10 55°; C8-C9-C10-S11 -72°; C9-C10-S11-H31 -55° | 0.00 |
| 2 | O1-C2-O3-H24 5°; O1-C2-C4-C5 165°; N7-C8-C9-C10 40°; C8-C9-C10-S11 -72°; C9-C10-S11-H31 -43°; hydrogen bond N23-H···O1 1.86 Å | 2.26 |
| 3 | O1-C2-O3-H24 0°; O1-C2-C4-C5 -180°; N7-C8-C9-C10 -52°; C8-C9-C10-S11 74°; C9-C10-S11-H31 58°; hydrogen bond N23-H···O1 1.94 Å | 3.28 |
| 4 | O1-C2-O3-H24 0°; O1-C2-C4-C5 175°; N7-C8-C9-C10 -54°; C8-C9-C10-S11 176°; C9-C10-S11-H31 56°; hydrogen bond N7-H···N20 2.05 Å | 12.93 |
| 5 | O1-C2-O3-H24 0°; O1-C2-C4-C5 -174°; N7-C8-C9-C10 62°; C8-C9-C10-S11 -68°; C9-C10-S11-H31 -67° | 27.92 |